Computed positions (Å), a relaxed molecule. Atoms in the order of the SMILES, hydrogens last

CC(=O)O[C@H](CN)CS(C)(=O)=O

C1: at (1.610, -1.855, 2.347)
C2: at (0.352, -1.087, 2.073)
O3: at (-0.631, -1.082, 2.764)
O4: at (0.465, -0.375, 0.928)
C5: at (-0.683, 0.417, 0.562)
C6: at (-1.708, -0.456, -0.149)
N7: at (-2.791, 0.379, -0.653)
C8: at (-0.172, 1.612, -0.225)
S9: at (0.459, 1.361, -1.872)
C10: at (1.800, 0.225, -1.720)
O11: at (-0.564, 0.727, -2.658)
O12: at (0.996, 2.622, -2.293)
H13: at (1.834, -2.509, 1.508)
H14: at (1.485, -2.436, 3.253)
H15: at (2.442, -1.163, 2.460)
H16: at (-1.137, 0.807, 1.473)
H17: at (-2.099, -1.152, 0.591)
H18: at (-1.208, -1.034, -0.930)
H19: at (-2.587, 0.655, -1.604)
H20: at (-3.659, -0.135, -0.666)
H21: at (0.609, 2.130, 0.330)
H22: at (-0.997, 2.305, -0.394)
H23: at (2.537, 0.633, -1.033)
H24: at (2.216, 0.144, -2.722)
H25: at (1.427, -0.731, -1.371)